Bond lengths and angles, computed (isolated molecules, atoms numbered as in the SMILES, hydrogens last):

CC(C)(C)CC(=O)/N=C/[N+](=O)[O-]

bond: length (Å)
- C1-C2: 1.527
- C2-C3: 1.527
- C2-C4: 1.526
- C2-C5: 1.547
- C5-C6: 1.502
- C6=O7: 1.204
- C6-N8: 1.429
- N8=C9: 1.247
- C9-N10: 1.487
- N10=O11: 1.225
- N10-O12: 1.212

angle: value (degrees)
- C1-C2-C3: 109.4
- C1-C2-C4: 109.4
- C1-C2-C5: 107.1
- C3-C2-C4: 109.9
- C3-C2-C5: 110.7
- C4-C2-C5: 110.4
- C2-C5-C6: 113.2
- C5-C6-O7: 125.5
- C5-C6-N8: 113.7
- O7-C6-N8: 120.7
- C6-N8-C9: 117.9
- N8-C9-N10: 118.8
- C9-N10-O11: 114.0
- C9-N10-O12: 119.1

CC(C)(C)CC(=O)/N=C\[N+](=O)[O-]

bond: length (Å)
- C1-C2: 1.528
- C2-C3: 1.529
- C2-C4: 1.528
- C2-C5: 1.532
- C5-C6: 1.505
- C6=O7: 1.200
- C6-N8: 1.433
- N8=C9: 1.243
- C9-N10: 1.500
- N10=O11: 1.220
- N10-O12: 1.218

angle: value (degrees)
- C1-C2-C3: 109.1
- C1-C2-C4: 110.4
- C1-C2-C5: 110.7
- C3-C2-C4: 108.9
- C3-C2-C5: 106.8
- C4-C2-C5: 110.9
- C2-C5-C6: 116.9
- C5-C6-O7: 128.1
- C5-C6-N8: 112.3
- O7-C6-N8: 119.0
- C6-N8-C9: 125.4
- N8-C9-N10: 123.7
- C9-N10-O11: 115.1
- C9-N10-O12: 117.9

CC(C)(C)CC(=O)/N=C\c1ccc(F)cc1

bond: length (Å)
- C1-C2: 1.528
- C2-C3: 1.527
- C2-C4: 1.529
- C2-C5: 1.531
- C5-C6: 1.514
- C6=O7: 1.210
- C6-N8: 1.400
- N8=C9: 1.271
- C9-C10: 1.474
- C10:C11: 1.400
- C11:C12: 1.388
- C12:C13: 1.384
- C13-F14: 1.339
- C13:C15: 1.383
- C15:C16: 1.387
- C16:C10: 1.398

angle: value (degrees)
- C1-C2-C3: 110.2
- C1-C2-C4: 108.8
- C1-C2-C5: 110.9
- C3-C2-C4: 109.0
- C3-C2-C5: 110.8
- C4-C2-C5: 107.0
- C2-C5-C6: 117.7
- C5-C6-O7: 125.9
- C5-C6-N8: 112.3
- O7-C6-N8: 121.6
- C6-N8-C9: 125.3
- N8-C9-C10: 129.5
- C9-C10-C11: 123.9
- C9-C10-C16: 117.1

CC(C)(C)CC(=O)/N=C/c1ccc(N)cc1

bond: length (Å)
- C1-C2: 1.526
- C2-C3: 1.527
- C2-C4: 1.527
- C2-C5: 1.545
- C5-C6: 1.506
- C6=O7: 1.213
- C6-N8: 1.415
- N8=C9: 1.281
- C9-C10: 1.453
- C10:C11: 1.396
- C11:C12: 1.385
- C12:C13: 1.397
- C13-N14: 1.386
- C13:C15: 1.403
- C15:C16: 1.380
- C16:C10: 1.400

angle: value (degrees)
- C1-C2-C3: 109.3
- C1-C2-C4: 109.7
- C1-C2-C5: 110.5
- C3-C2-C4: 109.3
- C3-C2-C5: 107.3
- C4-C2-C5: 110.6
- C2-C5-C6: 113.4
- C5-C6-O7: 123.2
- C5-C6-N8: 114.0
- O7-C6-N8: 122.7
- C6-N8-C9: 115.4
- N8-C9-C10: 123.0
- C9-C10-C11: 119.5
- C9-C10-C16: 121.8

CC(C)(C)CC(=O)/N=C\c1ccc(N)cc1

bond: length (Å)
- C1-C2: 1.527
- C2-C3: 1.529
- C2-C4: 1.528
- C2-C5: 1.532
- C5-C6: 1.516
- C6=O7: 1.211
- C6-N8: 1.397
- N8=C9: 1.273
- C9-C10: 1.467
- C10:C11: 1.399
- C11:C12: 1.384
- C12:C13: 1.398
- C13-N14: 1.386
- C13:C15: 1.400
- C15:C16: 1.383
- C16:C10: 1.401

angle: value (degrees)
- C1-C2-C3: 109.0
- C1-C2-C4: 110.2
- C1-C2-C5: 110.8
- C3-C2-C4: 108.7
- C3-C2-C5: 107.0
- C4-C2-C5: 111.0
- C2-C5-C6: 117.7
- C5-C6-O7: 125.6
- C5-C6-N8: 112.3
- O7-C6-N8: 121.9
- C6-N8-C9: 125.3
- N8-C9-C10: 129.9
- C9-C10-C11: 117.4
- C9-C10-C16: 124.5

CC(C)(C)CC(=O)/N=C/c1ccccc1

bond: length (Å)
- C1-C2: 1.526
- C2-C3: 1.527
- C2-C4: 1.527
- C2-C5: 1.545
- C5-C6: 1.505
- C6=O7: 1.211
- C6-N8: 1.418
- N8=C9: 1.277
- C9-C10: 1.463
- C10:C11: 1.398
- C11:C12: 1.385
- C12:C13: 1.395
- C13:C14: 1.390
- C14:C15: 1.390
- C15:C10: 1.395

angle: value (degrees)
- C1-C2-C3: 109.7
- C1-C2-C4: 109.3
- C1-C2-C5: 110.3
- C3-C2-C4: 109.3
- C3-C2-C5: 110.7
- C4-C2-C5: 107.4
- C2-C5-C6: 113.4
- C5-C6-O7: 123.7
- C5-C6-N8: 114.0
- O7-C6-N8: 122.3
- C6-N8-C9: 115.8
- N8-C9-C10: 122.5
- C9-C10-C11: 121.3
- C9-C10-C15: 119.0